Deprotonation enthalpies (computed, gas phase, 298.15 K, from a machine-learned potential, ±0.02 eV)

C=CC(O)C(=O)OCO:

| ion formed | atom | deprotonation enthalpy (eV) |
| --- | --- | --- |
| C=C[C-](O)C(=O)OCO | C | 14.997 |
| C=CC([O-])C(=O)OCO | O | 15.707 |

CC(=O)N(C)Cc1ccncc1:

| ion formed | atom | deprotonation enthalpy (eV) |
| --- | --- | --- |
| [CH2-]C(=O)N(C)Cc1ccncc1 | C | 15.950 |

CN1C(OCC2CCC2)CCC1[Si](C)(C)CC(N)=O:

| ion formed | atom | deprotonation enthalpy (eV) |
| --- | --- | --- |
| CN1C(OCC2CCC2)CCC1[Si](C)(C)CC([NH-])=O | N | 15.490 |
| CN1C(OCC2CCC2)CCC1[Si](C)(C)[CH-]C(N)=O | C | 15.710 |

Nc1ccc(-c2ccc[nH]2)cc1:

| ion formed | atom | deprotonation enthalpy (eV) |
| --- | --- | --- |
| Nc1ccc(-c2ccc[n-]2)cc1 | N | 15.257 |
| [NH-]c1ccc(-c2ccc[nH]2)cc1 | N | 15.666 |